## Reaction enthalpies from bond strengths, computed (gas phase, 298.15 K, bond dissociation enthalpies in kJ/mol, ±2 kJ/mol)

NC1CC2SCC2S1 + ClCl → Cl + NC1CC2(Cl)SCC2S1
Broken: H-C in NC1CC2SCC2S1 396.4, Cl-Cl in ClCl 242.0
Formed: H-Cl in Cl 431.1, C-Cl in NC1CC2(Cl)SCC2S1 334.4
ΔH = 638.4 - 765.5 = -127.1 kJ/mol